Conformers, computed (isolated molecules, atoms numbered as in the SMILES, hydrogens last, ±0.1 kcal/mol)

**O=C1[C@@H](C2CC2)CC[C@H]1C1CCC1**

| conformer | shape | relative energy (kcal/mol) |
| --- | --- | --- |
| 1 | C2-C3-C4-C5 -38°; C8-C9-C10-C11 -178° | 0.00 |
| 2 | C2-C3-C4-C5 -155°; C8-C9-C10-C11 -176° | 0.02 |
| 3 | C2-C3-C4-C5 154°; C8-C9-C10-C11 -72° | 0.10 |
| 4 | C2-C3-C4-C5 -153°; C8-C9-C10-C11 56° | 0.14 |
| 5 | C2-C3-C4-C5 -46°; C8-C9-C10-C11 -57° | 0.32 |

**CO[C@]1(Sc2n[nH]nc2F)CCCc2ccc(OC(F)(F)F)cc21**

| conformer | shape | relative energy (kcal/mol) |
| --- | --- | --- |
| 1 | C1-O2-C3-S4 -70°; O2-C3-S4-C5 -55°; C3-S4-C5-N6 -99°; C16-C17-O18-C19 7°; C17-O18-C19-F20 -64° | 0.00 |
| 2 | C1-O2-C3-S4 -70°; O2-C3-S4-C5 -55°; C3-S4-C5-N6 -99°; C16-C17-O18-C19 -11°; C17-O18-C19-F20 -56° | 0.01 |
| 3 | C1-O2-C3-S4 68°; O2-C3-S4-C5 61°; C3-S4-C5-N6 97°; C16-C17-O18-C19 167°; C17-O18-C19-F20 68° | 0.11 |
| 4 | C1-O2-C3-S4 -178°; O2-C3-S4-C5 -54°; C3-S4-C5-N6 -94°; C16-C17-O18-C19 90°; C17-O18-C19-F20 59° | 0.53 |

**COC(=O)n1cnnc1NN**

| conformer | shape | relative energy (kcal/mol) |
| --- | --- | --- |
| 1 | C1-O2-C3-O4 1°; O2-C3-N5-C6 7°; N8-C9-N10-N11 15°; C9-N10-N11-H17 -81°; hydrogen bond N10-H···O4 2.15 Å | 0.00 |
| 2 | C1-O2-C3-O4 -1°; O2-C3-N5-C6 175°; N8-C9-N10-N11 -15°; C9-N10-N11-H17 -30° | 1.62 |
| 3 | C1-O2-C3-O4 0°; O2-C3-N5-C6 2°; N8-C9-N10-N11 -120°; C9-N10-N11-H17 -83°; hydrogen bond N11-H···O4 2.14 Å | 4.28 |
| 4 | C1-O2-C3-O4 -2°; O2-C3-N5-C6 -178°; N8-C9-N10-N11 -112°; C9-N10-N11-H17 -83° | 5.88 |